## Conformers, calculated (isolated molecules, atoms numbered as in the SMILES, hydrogens last, machine-learned potential, ±0.1 kcal/mol)

### N#C/N=C\C=C\O

conformer,shape,energy above the lowest (kcal/mol)
1,N3-C4-C5-C6 -180°; C5-C6-O7-H11 0°,0.00
2,N3-C4-C5-C6 -180°; C5-C6-O7-H11 180°,1.46
3,N3-C4-C5-C6 0°; C5-C6-O7-H11 -180°,2.79
4,N3-C4-C5-C6 0°; C5-C6-O7-H11 0°,3.15

11
N#C/N=C\C=C\O conformer 1, 0.00 kcal/mol
N 2.88 1.47 -0.77
C 2.25 0.52 -1.02
N 1.58 -0.59 -1.36
C 0.43 -0.79 -0.79
C -0.22 0.06 0.17
C -1.41 -0.30 0.66
O -2.14 0.38 1.56
H -0.08 -1.70 -1.09
H 0.27 0.98 0.47
H -1.91 -1.21 0.36
H -1.67 1.18 1.81

11
N#C/N=C\C=C\O conformer 2, 1.46 kcal/mol
N 0.35 -0.33 3.45
C 0.93 -0.09 2.47
N 1.70 0.20 1.41
C 1.12 0.21 0.25
C -0.26 -0.05 -0.04
C -0.67 0.01 -1.32
O -1.95 -0.22 -1.66
H 1.78 0.45 -0.59
H -0.95 -0.28 0.76
H 0.01 0.24 -2.13
H -2.06 -0.13 -2.60

11
N#C/N=C\C=C\O conformer 3, 2.79 kcal/mol
N 1.33 2.14 1.14
C 0.44 1.45 1.43
N -0.58 0.70 1.84
C -1.02 -0.27 1.10
C -0.61 -0.75 -0.19
C 0.39 -0.26 -0.95
O 0.66 -0.82 -2.14
H -1.86 -0.81 1.54
H -1.16 -1.60 -0.59
H 1.01 0.58 -0.65
H 1.40 -0.36 -2.55

11
N#C/N=C\C=C\O conformer 4, 3.15 kcal/mol
N -1.34 -1.44 -2.13
C -1.01 -1.62 -1.03
N -0.67 -1.93 0.22
C -0.05 -1.06 0.96
C 0.38 0.29 0.70
C 0.22 0.99 -0.44
O 0.63 2.24 -0.62
H 0.17 -1.42 1.96
H 0.88 0.78 1.53
H -0.26 0.59 -1.33
H 1.05 2.57 0.18

### ClC1CCN(Cl)CC1

conformer,shape,energy above the lowest (kcal/mol)
1,Cl1 on C2 axial; Cl6 on N5 equatorial,0.00
2,Cl1 on C2 axial; Cl6 on N5 axial,0.84
3,Cl1 on C2 equatorial; Cl6 on N5 axial,1.31

17
ClC1CCN(Cl)CC1 conformer 1, 0.00 kcal/mol
Cl 1.46 -1.92 0.66
C 1.32 -0.41 -0.30
C 1.06 0.77 0.62
C -0.34 0.73 1.21
N -1.30 0.70 0.10
Cl -2.90 0.73 0.78
C -1.16 -0.54 -0.67
C 0.21 -0.55 -1.33
H 2.29 -0.31 -0.80
H 1.17 1.68 0.03
H 1.80 0.79 1.42
H -0.53 1.62 1.79
H -0.46 -0.15 1.86
H -1.94 -0.56 -1.43
H -1.29 -1.42 -0.03
H 0.33 -1.47 -1.90
H 0.28 0.30 -2.01

17
ClC1CCN(Cl)CC1 conformer 2, 0.84 kcal/mol
Cl 0.70 2.02 -1.36
C -0.55 0.78 -0.95
C -0.02 -0.61 -1.26
C 1.08 -1.02 -0.29
N 0.71 -0.90 1.13
Cl -0.54 -2.08 1.50
C 0.20 0.45 1.43
C -0.94 0.90 0.52
H -1.40 1.03 -1.59
H 0.35 -0.65 -2.28
H -0.86 -1.31 -1.18
H 1.40 -2.04 -0.47
H 1.94 -0.36 -0.41
H 1.06 1.11 1.31
H -0.11 0.47 2.47
H -1.21 1.93 0.75
H -1.81 0.27 0.68

17
ClC1CCN(Cl)CC1 conformer 3, 1.31 kcal/mol
Cl 2.98 -0.04 -0.24
C 1.27 0.29 0.17
C 0.50 0.70 -1.08
C -0.96 0.94 -0.72
N -1.62 -0.18 -0.04
Cl -1.78 -1.51 -1.18
C -0.84 -0.63 1.11
C 0.63 -0.92 0.81
H 1.30 1.12 0.88
H 0.93 1.61 -1.50
H 0.58 -0.09 -1.82
H -1.55 1.19 -1.60
H -1.05 1.78 -0.02
H -1.33 -1.50 1.53
H -0.92 0.18 1.84
H 0.71 -1.77 0.13
H 1.15 -1.18 1.73

### Oc1cccc(CN[C@H]2O[C@H]3C[C@H]4CCN[C@@H]4N[C@H]3CS2)c1

conformer,shape,energy above the lowest (kcal/mol)
1,H23-O1-C2-C3 -70°; C5-C6-C7-N8 65°; C6-C7-N8-C9 67°; C7-N8-C9-O10 -81°; hydrogen bond O1-H···N16 1.88 Å,0.00
2,H23-O1-C2-C3 178°; C5-C6-C7-N8 63°; C6-C7-N8-C9 60°; C7-N8-C9-O10 57°,3.13
3,H23-O1-C2-C3 1°; C5-C6-C7-N8 -42°; C6-C7-N8-C9 -180°; C7-N8-C9-O10 64°,3.88
4,H23-O1-C2-C3 -3°; C5-C6-C7-N8 -69°; C6-C7-N8-C9 -74°; C7-N8-C9-O10 64°,4.37
5,H23-O1-C2-C3 -180°; C5-C6-C7-N8 -44°; C6-C7-N8-C9 175°; C7-N8-C9-O10 63°,6.06

### C[C@H](CCC(=O)O)OC(=O)Cc1ccc(F)cc1

conformer,shape,energy above the lowest (kcal/mol)
1,C1-C2-C3-C4 178°; C2-C3-C4-C5 -66°; C3-C4-C5-O6 -14°; C4-C5-O7-H27 -180°; C1-C2-O8-C9 -138°,0.00
2,C1-C2-C3-C4 -177°; C2-C3-C4-C5 73°; C3-C4-C5-O6 -126°; C4-C5-O7-H27 177°; C1-C2-O8-C9 -86°,0.39
3,C1-C2-C3-C4 -62°; C2-C3-C4-C5 -75°; C3-C4-C5-O6 -33°; C4-C5-O7-H27 177°; C1-C2-O8-C9 -157°,0.49
4,C1-C2-C3-C4 177°; C2-C3-C4-C5 -71°; C3-C4-C5-O6 -12°; C4-C5-O7-H27 179°; C1-C2-O8-C9 -80°,0.85
5,C1-C2-C3-C4 178°; C2-C3-C4-C5 -70°; C3-C4-C5-O6 -14°; C4-C5-O7-H27 178°; C1-C2-O8-C9 -82°,0.97

### CO/C(CP(C)C)=N/CCO

conformer,shape,energy above the lowest (kcal/mol)
1,C1-O2-C3-C4 179°; O2-C3-C4-P5 -81°; C3-C4-P5-C6 61°; C3-N8-C9-C10 -162°; N8-C9-C10-O11 -56°; hydrogen bond O11-H···N8 2.24 Å,0.00
2,C1-O2-C3-C4 177°; O2-C3-C4-P5 -96°; C3-C4-P5-C6 70°; C3-N8-C9-C10 175°; N8-C9-C10-O11 56°; hydrogen bond O11-H···N8 2.27 Å,0.16
3,C1-O2-C3-C4 -178°; O2-C3-C4-P5 71°; C3-C4-P5-C6 172°; C3-N8-C9-C10 -177°; N8-C9-C10-O11 -58°; hydrogen bond O11-H···N8 2.29 Å,0.95
4,C1-O2-C3-C4 179°; O2-C3-C4-P5 -71°; C3-C4-P5-C6 -73°; C3-N8-C9-C10 -171°; N8-C9-C10-O11 -56°; hydrogen bond O11-H···N8 2.25 Å,0.98

### CO/C(CP(C)C)=N\CCO

conformer,shape,energy above the lowest (kcal/mol)
1,C1-O2-C3-C4 -8°; O2-C3-C4-P5 -78°; C3-C4-P5-C6 -170°; C3-N8-C9-C10 -179°; N8-C9-C10-O11 -55°; hydrogen bond O11-H···N8 2.23 Å,0.00
2,C1-O2-C3-C4 -7°; O2-C3-C4-P5 -79°; C3-C4-P5-C6 -174°; C3-N8-C9-C10 174°; N8-C9-C10-O11 55°; hydrogen bond O11-H···N8 2.25 Å,0.09
3,C1-O2-C3-C4 -18°; O2-C3-C4-P5 -91°; C3-C4-P5-C6 43°; C3-N8-C9-C10 -178°; N8-C9-C10-O11 -55°; hydrogen bond O11-H···N8 2.25 Å,0.96
4,C1-O2-C3-C4 3°; O2-C3-C4-P5 -173°; C3-C4-P5-C6 -176°; C3-N8-C9-C10 -177°; N8-C9-C10-O11 -56°; hydrogen bond O11-H···N8 2.25 Å,1.07